A relaxed molecule, calculated positions (Å). Atoms in no particular order

C1: at (-0.838, 1.282, 0.509)
H2: at (-1.445, 2.067, -1.410)
C3: at (0.635, -3.007, 1.642)
H4: at (0.397, -2.760, 2.673)
C5: at (-1.123, -0.150, 0.119)
H6: at (-1.705, 1.651, 1.058)
O7: at (1.281, 0.687, -1.156)
H8: at (1.671, 2.012, -2.960)
H9: at (0.738, -1.835, -0.236)
F10: at (1.997, -3.221, 1.528)
H11: at (0.016, 1.311, 1.183)
H12: at (0.127, -3.928, 1.356)
C13: at (-0.598, 2.127, -0.728)
C14: at (0.617, 1.643, -1.468)
C15: at (0.226, -1.901, 0.725)
N16: at (-0.698, -1.101, 1.063)
H17: at (-0.456, 3.177, -0.478)
O18: at (-1.735, -0.454, -0.877)
O19: at (0.893, 2.401, -2.541)

Bonds of each atom but hydrogen, with their lengths:
C1: C5 1.511, H6 1.091, H11 1.088, C13 1.517
C3: H4 1.087, F10 1.383, H12 1.090, C15 1.494
C5: C1 1.511, N16 1.406, O18 1.208
O7: C14 1.205
F10: C3 1.383
C13: C1 1.517, H2 1.089, C14 1.503, H17 1.089
C14: O7 1.205, C13 1.503, O19 1.342
C15: C3 1.494, H9 1.091, N16 1.268
N16: C5 1.406, C15 1.268
O18: C5 1.208
O19: H8 0.965, C14 1.342

Double bonds: C5=O18, O7=C14, C15=N16

SMILES: O=C(O)CCC(=O)/N=C/CF

Atoms in the order of the SMILES: O7, C14, O19, C13, C1, C5, O18, N16, C15, C3, F10